Geometry (calculated, gas phase, Å, at the energy minimum):

25
C9H10N4O2
H -3.1604 -0.6043 1.7332
O 5.3702 -1.5112 -1.0964
H -3.8597 1.3967 -0.6034
H -2.9496 0.0635 -1.3384
C 1.7584 -0.5541 0.5632
H -2.6696 0.8945 2.5422
C 1.0225 -0.5059 1.7502
C 3.2004 -0.8084 -0.9382
H -4.0346 0.9097 1.4442
H 2.0694 -0.1721 -2.5899
N -2.1975 0.8334 0.4950
H -2.3273 1.7228 -1.3948
O 4.3225 -0.8864 -2.9029
H -0.6051 0.5636 -1.6641
N 3.0617 -0.9594 0.3412
C -3.0518 0.4791 1.6124
C 1.1422 -0.1602 -0.6364
H 1.4664 -0.8129 2.6857
N 4.3975 -1.0953 -1.6909
C -0.8984 0.3511 0.4776
C -0.2798 -0.0636 1.6947
N 2.1067 -0.3376 -1.6000
C -2.8630 1.0027 -0.7782
H -0.8467 -0.0301 2.6105
C -0.1744 0.2846 -0.7166
SMILES: CN(C)c1ccc2nc([N+](=O)[O-])[nH]c2c1

25
C11H7F2N5
H -3.7440 -2.0612 -2.3266
H 1.5263 -2.5527 -0.0843
N -1.0147 -2.8385 -0.5283
H -2.5003 0.0986 -2.5513
C 2.6578 1.7478 1.4966
C -2.0994 -0.7217 -1.9744
F 2.8238 2.6150 0.4715
C -0.1249 0.6376 -1.4775
N 1.4157 -0.8144 0.9173
N 1.2860 1.4413 1.6696
C 0.9228 -1.6705 0.1073
F 3.1211 2.3658 2.5989
C -2.2005 -2.9494 -1.1263
C 0.2753 2.2461 2.1245
H 0.4259 3.2603 2.4475
H 3.2180 0.8389 1.3009
N -0.8552 1.6015 2.1202
H -2.6929 -3.9075 -1.0305
C 0.4947 1.6638 -1.6179
C 0.6623 0.2625 1.3499
C -0.8657 -0.5744 -1.3399
C -2.7847 -1.9185 -1.8523
N -0.6111 0.3296 1.6287
H 1.0470 2.5652 -1.7239
C -0.3834 -1.6653 -0.5997
SMILES: C#Cc1cccnc1/C=N\c1nncn1C(F)F

19
C5H11FOSi
H -2.2679 -0.9582 -1.2651
H 0.0347 2.2988 2.2355
H -1.2905 -2.4183 -1.0708
H 0.1363 0.5888 -2.4663
H 1.9068 -0.6529 1.2175
Si -0.0927 -0.4373 -0.2242
H 0.5412 -1.5434 1.9009
H -0.1492 3.2002 0.7107
C 1.0555 -1.2874 0.9740
H 1.4351 -2.2137 0.5396
H 1.6481 0.7094 -1.5584
C -1.5840 -1.4806 -0.5969
H -2.1307 -1.7153 0.3161
H 1.1767 -0.8228 -2.3000
O -1.9946 1.3128 0.7649
C -0.7940 1.1522 0.6231
F 1.4443 1.9640 0.8304
C 0.1233 2.2421 1.1508
C 0.8017 0.0616 -1.7819
SMILES: C[Si](C)(C)C(=O)CF